Vibrations (computed, gas phase, harmonic)

**O=[N+]([O-])[C@@H]1CC[C@H](c2ccc(Cl)cc2)C1, C11H12ClNO2**

Vibrational wavenumbers, cm⁻¹: 29, 40, 51, 72, 131, 187, 210, 249, 291, 314, 338, 370, 417, 429, 493, 515, 536, 630, 646, 666, 724, 736, 758, 809, 839, 852, 863, 874, 926, 944, 961, 967, 991, 994, 1028, 1035, 1081, 1113, 1120, 1125, 1190, 1195, 1201, 1226, 1247, 1284, 1300, 1313, 1324, 1335, 1348, 1352, 1359, 1389, 1408, 1445, 1481, 1492, 1504, 1533, 1606, 1621, 1647, 3036, 3056, 3068, 3082, 3116, 3125, 3135, 3151, 3175, 3179, 3211, 3212
Zero-point energy: 5.871 eV
Entropy at 298.15 K (vibrations below 60 cm^-1 counted as 60): 478.9 J/(mol K)
Rotational constants (GHz): 1.485, 0.229, 0.210

**O=[N+]([O-])[C@@H]1CC[C@@H](c2ccco2)C1, C9H11NO3**

Vibrational wavenumbers, cm⁻¹: 16, 42, 60, 86, 107, 207, 283, 304, 339, 366, 449, 501, 610, 658, 666, 696, 746, 751, 801, 819, 845, 868, 879, 897, 910, 941, 957, 967, 996, 1017, 1031, 1098, 1110, 1117, 1179, 1186, 1198, 1236, 1267, 1278, 1289, 1316, 1324, 1327, 1348, 1365, 1387, 1412, 1424, 1483, 1489, 1510, 1555, 1610, 1649, 3058, 3065, 3077, 3082, 3118, 3130, 3132, 3154, 3258, 3268, 3292
Zero-point energy: 5.307 eV
Entropy at 298.15 K (vibrations below 60 cm^-1 counted as 60): 444.8 J/(mol K)
Rotational constants (GHz): 2.261, 0.399, 0.384

**O=[N+]([O-])c1ccc([C@@H]2CC[C@@H](C(F)(F)F)C2)cc1, C12H12F3NO2**

Vibrational wavenumbers, cm⁻¹: 25, 37, 43, 60, 76, 102, 137, 198, 217, 227, 256, 313, 338, 361, 417, 419, 476, 491, 523, 524, 537, 583, 638, 650, 656, 706, 709, 768, 796, 824, 851, 859, 871, 879, 937, 948, 956, 983, 993, 997, 1020, 1034, 1100, 1112, 1121, 1128, 1135, 1190, 1200, 1207, 1213, 1231, 1268, 1289, 1304, 1308, 1313, 1334, 1346, 1351, 1354, 1386, 1396, 1426, 1456, 1494, 1500, 1515, 1537, 1584, 1650, 1655, 3038, 3048, 3067, 3070, 3094, 3110, 3121, 3130, 3184, 3186, 3233, 3234
Zero-point energy: 6.265 eV
Entropy at 298.15 K (vibrations below 60 cm^-1 counted as 60): 526.6 J/(mol K)
Rotational constants (GHz): 1.375, 0.146, 0.144

**O=[N+]([O-])c1ccc([C@@H]2CC[C@H](C(F)(F)F)C2)cc1, C12H12F3NO2**

Vibrational wavenumbers, cm⁻¹: 20, 30, 47, 62, 86, 104, 164, 185, 219, 234, 254, 308, 340, 361, 417, 419, 474, 491, 523, 530, 537, 587, 631, 644, 672, 698, 709, 769, 783, 824, 852, 862, 871, 881, 934, 949, 957, 983, 992, 998, 1033, 1038, 1087, 1097, 1120, 1134, 1136, 1200, 1201, 1208, 1223, 1226, 1254, 1290, 1298, 1309, 1318, 1334, 1347, 1351, 1356, 1386, 1395, 1426, 1455, 1495, 1500, 1514, 1537, 1585, 1650, 1655, 3029, 3056, 3066, 3068, 3094, 3113, 3123, 3127, 3184, 3184, 3233, 3234
Zero-point energy: 6.266 eV
Entropy at 298.15 K (vibrations below 60 cm^-1 counted as 60): 524.1 J/(mol K)
Rotational constants (GHz): 1.199, 0.157, 0.149

**O=[N+]([O-])c1ccc([C@@H]2CC[C@@H](C3CCC3)C2)cc1, C15H19NO2**

Vibrational wavenumbers, cm⁻¹: 8, 31, 40, 62, 70, 92, 134, 139, 181, 209, 222, 311, 328, 338, 354, 418, 432, 478, 495, 525, 535, 617, 641, 651, 701, 709, 758, 771, 788, 823, 850, 854, 870, 876, 896, 913, 926, 938, 941, 960, 972, 985, 996, 1000, 1012, 1034, 1045, 1071, 1104, 1119, 1128, 1134, 1135, 1193, 1200, 1203, 1221, 1229, 1251, 1257, 1261, 1264, 1270, 1284, 1291, 1304, 1313, 1317, 1334, 1342, 1346, 1352, 1386, 1391, 1409, 1453, 1482, 1490, 1490, 1497, 1511, 1517, 1536, 1583, 1649, 1654, 3013, 3025, 3032, 3038, 3043, 3047, 3049, 3053, 3068, 3092, 3098, 3107, 3112, 3114, 3131, 3185, 3188, 3232, 3234
Zero-point energy: 8.602 eV
Entropy at 298.15 K (vibrations below 60 cm^-1 counted as 60): 539.1 J/(mol K)
Rotational constants (GHz): 1.396, 0.142, 0.139